# Bond dissociation enthalpy by substituent, calculated (gas phase, 298.15 K, machine-learned potential, ±2 kJ/mol)

substituent: molecule | product | bond dissociation enthalpy (kJ/mol)
- H: CC(=O)CC(O)S | CC(=O)C[C](O)S + [H] | 384.3
- hydroxy: O=C(CO)CC(O)S | O=C(CO)C[C](O)S + [H] | 384.4
- bromo: O=C(CBr)CC(O)S | O=C(CBr)C[C](O)S + [H] | 384.7
- 4-pyridyl: O=C(Cc1ccncc1)CC(O)S | O=C(C[C](O)S)Cc1ccncc1 + [H] | 384.8
- methoxymethyl: COCCC(=O)CC(O)S | COCCC(=O)C[C](O)S + [H] | 386.6
- methoxy: COCC(=O)CC(O)S | COCC(=O)C[C](O)S + [H] | 386.9

- bromo: CCCC(C)CBr | CCC[C](C)CBr + [H] | 387.6
- methylsulfonyl: CCCC(C)CS(C)(=O)=O | CCC[C](C)CS(C)(=O)=O + [H] | 394.5
- chloro: CCCC(C)CCl | CCC[C](C)CCl + [H] | 397.8
- hydroxymethyl: CCCC(C)CCO | CCC[C](C)CCO + [H] | 400.7
- dimethylamino: CCCC(C)CN(C)C | CCC[C](C)CN(C)C + [H] | 402.5
- benzyl: CCCC(C)CCc1ccccc1 | CCC[C](C)CCc1ccccc1 + [H] | 402.8
- ethyl: CCCC(C)CCC | CCC[C](C)CCC + [H] | 403.9
- aminomethyl: CCCC(C)CCN | CCC[C](C)CCN + [H] | 404.2
- acetyl: CCCC(C)CC(C)=O | CCC[C](C)CC(C)=O + [H] | 404.3
- phenyl: CCCC(C)Cc1ccccc1 | CCC[C](C)Cc1ccccc1 + [H] | 404.4
- cyclopropyl: CCCC(C)CC1CC1 | CCC[C](C)CC1CC1 + [H] | 404.5
- formyl: CCCC(C)CC=O | CCC[C](C)CC=O + [H] | 404.5
- amino: CCCC(C)CN | CCC[C](C)CN + [H] | 404.8
- methoxycarbonyl: CCCC(C)CC(=O)OC | CCC[C](C)CC(=O)OC + [H] | 405.8
- fluoro: CCCC(C)CF | CCC[C](C)CF + [H] | 405.8
- carbamoyl: CCCC(C)CC(N)=O | CCC[C](C)CC(N)=O + [H] | 406.5
- carboxy: CCCC(C)CC(=O)O | CCC[C](C)CC(=O)O + [H] | 407.4
- acetamido: CCCC(C)CNC(C)=O | CCC[C](C)CNC(C)=O + [H] | 408.3
- ethynyl: C#CCC(C)CCC | C#CC[C](C)CCC + [H] | 410.3
- cyano: CCCC(C)CC#N | CCC[C](C)CC#N + [H] | 411.3

- tert-butyl: Cc1cccc(NCC(C)(C)C)c1 | Cc1c[c]ccc1 + CC(C)(C)C[NH] | 414.6
- hydroxymethyl: Cc1cccc(NCCO)c1 | Cc1c[c]ccc1 + [NH]CCO | 416.3
- isopropyl: Cc1cccc(NCC(C)C)c1 | Cc1c[c]ccc1 + CC(C)C[NH] | 418.2
- ethyl: CCCNc1cccc(C)c1 | CCC[NH] + Cc1c[c]ccc1 | 418.4
- carbamoyl: Cc1cccc(NCC(N)=O)c1 | Cc1c[c]ccc1 + [NH]CC(N)=O | 419.0
- methylthio: CSCNc1cccc(C)c1 | CSC[NH] + Cc1c[c]ccc1 | 419.0
- amino: Cc1cccc(NCN)c1 | Cc1c[c]ccc1 + [NH]CN | 419.0
- H: CNc1cccc(C)c1 | C[NH] + Cc1c[c]ccc1 | 419.2
- trifluoromethyl: Cc1cccc(NCC(F)(F)F)c1 | Cc1c[c]ccc1 + [NH]CC(F)(F)F | 420.5
- ethynyl: C#CCNc1cccc(C)c1 | C#CC[NH] + Cc1c[c]ccc1 | 420.7
- vinyl: C=CCNc1cccc(C)c1 | C=CC[NH] + Cc1c[c]ccc1 | 421.2
- mercapto: Cc1cccc(NCS)c1 | Cc1c[c]ccc1 + [NH]CS | 421.8
- cyano: Cc1cccc(NCC#N)c1 | Cc1c[c]ccc1 + N#CC[NH] | 423.9
- benzyl: Cc1cccc(NCCc2ccccc2)c1 | Cc1c[c]ccc1 + [NH]CCc1ccccc1 | 425.6
- nitro: Cc1cccc(NC[N+](=O)[O-])c1 | Cc1c[c]ccc1 + [NH]C[N+](=O)[O-] | 425.9
- methylsulfonyl: Cc1cccc(NCS(C)(=O)=O)c1 | Cc1c[c]ccc1 + CS(=O)(=O)C[NH] | 426.3
- acetamido: CC(=O)NCNc1cccc(C)c1 | CC(=O)NC[NH] + Cc1c[c]ccc1 | 427.4
- chloro: Cc1cccc(NCCl)c1 | Cc1c[c]ccc1 + [NH]CCl | 429.7
- bromo: Cc1cccc(NCBr)c1 | Cc1c[c]ccc1 + [NH]CBr | 433.6
- acetoxy: CC(=O)OCNc1cccc(C)c1 | CC(=O)OC[NH] + Cc1c[c]ccc1 | 435.4